Calculated heats of reaction (gas phase, 298.15 K, ±0.03 eV):

reaction	heat of reaction (eV)	ΔG (eV)
c1ncc(C2CCC2)s1 + chlorine (ClCl) → ClC1CC(c2cncs2)C1 + hydrogen chloride (Cl)	-1.368	-1.341
c1ncc(C2CCC2)s1 + nitric acid (O[N+](=O)[O-]) → O=[N+]([O-])c1ncsc1C1CCC1 + water (O)	-1.154	-1.081
c1ncc(C2CCC2)s1 + nitric acid (O[N+](=O)[O-]) → O=[N+]([O-])c1ncc(C2CCC2)s1 + water (O)	-1.060	-1.006
c1ncc(C2CCC2)s1 + hydrogen ([H][H]) → CCC(C)c1cncs1	-1.538	-1.219
COC(=O)C1OCC1F + chlorine (ClCl) → COC(=O)C1OCC1(F)Cl + hydrogen chloride (Cl)	-1.275	-1.247
COC(=O)C1OCC1F + chlorine (ClCl) → COC(=O)C1(Cl)OCC1F + hydrogen chloride (Cl)	-1.291	-1.264
COC(=O)C1OCC1F + methane (C) → CC1OCC1F + methyl formate (COC=O)	0.143	0.052
COC(=O)C1OCC1F + water (O) → methanol (CO) + O=C(O)C1OCC1F	0.196	0.143
CCCC(=O)NCSC + methane (C) → propane (CCC) + CSCNC(C)=O	0.139	0.031
CCCC(=O)NCSC + hydrogen peroxide (OO) → CCCC(=O)NCS(C)=O + water (O)	-2.304	-2.229
CCCC(=O)NCSC + chlorine (ClCl) → CCCC(=O)NC(Cl)SC + hydrogen chloride (Cl)	-1.206	-1.181
CCCC(=O)NCSC + water (O) → CCCC(=O)O + CSCN	0.244	0.175
CC(=O)CCC(O)CO → CC(=O)CCC=CO + water (O)	0.285	-0.213
CC(=O)CCC(O)CO + methane (C) → CC(=O)CCCO + ethanol (CCO)	0.381	0.250
CC(=O)CCC(O)CO → C=C(O)CCC(C)=O + water (O)	0.210	-0.299
CC(=O)CCC(O)CO + methane (C) → CCCC(C)=O + ethylene glycol (OCCO)	0.401	0.250
O=C(O)C=CCCO → C=CCCO + carbon dioxide (O=C=O)	-0.188	-0.639
O=C(O)C=CCCO + hydrogen chloride (Cl) → O=C(O)CC(Cl)CCO	-0.627	-0.117
O=C(O)C=CCCO + 1,3-butadiene (C=CC=C) → O=C(O)C1CC=CCC1CCO	-1.599	-0.951
O=C(O)C=CCCO + water (O) → O=C(O)CC(O)CCO	-0.519	0.009
CC(CCO)C(F)(F)F + chlorine (ClCl) → CC(C(Cl)CO)C(F)(F)F + hydrogen chloride (Cl)	-1.233	-1.183
CC(CCO)C(F)(F)F → C=CC(C)C(F)(F)F + water (O)	0.405	-0.086
CC(CCO)C(F)(F)F → CC(CC=O)C(F)(F)F + hydrogen ([H][H])	0.724	0.349
CC(CCO)C(F)(F)F + chlorine (ClCl) → CC(Cl)(CCO)C(F)(F)F + hydrogen chloride (Cl)	-1.160	-1.112
O=[N+]([O-])N1C=CCC1 + water (O) → O=[N+]([O-])N1CCC(O)C1	-0.398	0.094
O=[N+]([O-])N1C=CCC1 + hydrogen bromide (Br) → O=[N+]([O-])N1CCCC1Br	-0.713	-0.249
O=[N+]([O-])N1C=CCC1 + bromine (BrBr) → O=[N+]([O-])N1CCC(Br)C1Br	-1.165	-0.676
O=[N+]([O-])N1C=CCC1 + chlorine (ClCl) → O=[N+]([O-])N1C=CC(Cl)C1 + hydrogen chloride (Cl)	-1.246	-1.224
C=CC=CC=CC(N)=O + bromine (BrBr) → NC(=O)C=CC=CC(Br)CBr	-0.996	-0.487
C=CC=CC=CC(N)=O + water (O) → CC(O)C=CC=CC(N)=O	-0.291	0.189
C=CC=CC=CC(N)=O + ethylene (C=C) → C=CC1C=CC(C(N)=O)CC1	-1.387	-0.737